**Proton affinities, computed (gas phase, 298.15 K, from a machine-learned potential, ±0.6 kcal/mol)**

CC(=O)c1nnncc1C(C)c1ccnnc1

| ion formed | atom | proton affinity (kcal/mol) |
| --- | --- | --- |
| CC(=O)c1nnncc1C(C)c1cc[nH+]nc1 | N | 223.4 |
| CC(=O)c1nnncc1C(C)c1ccn[nH+]c1 | N | 223.2 |
| CC(=O)c1n[nH+]ncc1C(C)c1ccnnc1 | N | 210.4 |
| CC(=O)c1nn[nH+]cc1C(C)c1ccnnc1 | N | 206.4 |
| CC(=O)c1[nH+]nncc1C(C)c1ccnnc1 | N | 204.4 |
| CC(=[OH+])c1nnncc1C(C)c1ccnnc1 | O | 190.5 |

CC(C)N1CCC(c2ccccc2)C1

| ion formed | atom | proton affinity (kcal/mol) |
| --- | --- | --- |
| CC(C)[NH+]1CCC(c2ccccc2)C1 | N | 235.9 |

CCOc1cccc(-c2ccccc2)c1

| ion formed | atom | proton affinity (kcal/mol) |
| --- | --- | --- |
| CC[OH+]c1cccc(-c2ccccc2)c1 | O | 193.3 |

C1CC2CNCC12

| ion formed | atom | proton affinity (kcal/mol) |
| --- | --- | --- |
| C1CC2C[NH2+]CC12 | N | 227.7 |

C=CN1CCC(C2CC2)CC1=O

| ion formed | atom | proton affinity (kcal/mol) |
| --- | --- | --- |
| C=CN1CCC(C2CC2)CC1=[OH+] | O | 218.5 |

CCOc1cnccc1NC(=O)c1cccc(S(C)(=O)=O)c1

| ion formed | atom | proton affinity (kcal/mol) |
| --- | --- | --- |
| CCOc1c[nH+]ccc1NC(=O)c1cccc(S(C)(=O)=O)c1 | N | 233.9 |
| CCOc1cnccc1NC(=[OH+])c1cccc(S(C)(=O)=O)c1 | O | 208.8 |
| CCOc1cnccc1NC(=O)c1cccc(S(C)(=O)=[OH+])c1 | O | 194.0 |

O=C(CCl)N(B(OCCO)OC(F)F)C1CNCC1F

| ion formed | atom | proton affinity (kcal/mol) |
| --- | --- | --- |
| O=C(CCl)N(B(OCCO)OC(F)F)C1C[NH2+]CC1F | N | 232.0 |
| OCCOB(OC(F)F)N(C(=[OH+])CCl)C1CNCC1F | O | 215.1 |
| O=C(CCl)N(B(OCC[OH2+])OC(F)F)C1CNCC1F | O | 194.6 |
| O=C(CCl)N(B(OC(F)F)[OH+]CCO)C1CNCC1F | O | 187.3 |
| O=C(CCl)N(B(OCCO)[OH+]C(F)F)C1CNCC1F | O | 178.0 |